Enthalpies of isomers (calculated, isolated molecules, 298.15 K):

C10H11NO2S (±0.2 kcal/mol)

| isomer | relative enthalpy (kcal/mol) |
| --- | --- |
| O=C(CCc1ccccc1)O/N=C/S | 3.1 |
| O=C(CCc1ccccc1)O/N=C\S | 0.0 |

C11H17N3O2S (±0.7 kcal/mol)

| isomer | relative enthalpy (kcal/mol) |
| --- | --- |
| O=C(Nc1sccc1CO)[C@@H]1CCCNCN1 | 15.8 |
| CO[C@@H]1CCS[C@H]1[C@@H](C)NC(=O)c1c[nH]cn1 | 0.0 |

C6H9F3O (±0.5 kcal/mol)

| isomer | relative enthalpy (kcal/mol) |
| --- | --- |
| FC(F)(F)COCC1CC1 | 31.9 |
| C=CCCCOC(F)(F)F | 13.8 |
| OCC/C=C/CC(F)(F)F | 12.1 |
| C[C@@H](C=O)CCC(F)(F)F | 0.0 |

C13H20BN5O4S (±0.3 kcal/mol)

| isomer | relative enthalpy (kcal/mol) |
| --- | --- |
| CNc1csnc1Cc1nnnc(B(O)O)c1[C@@H](COC)[C@@H](C)O | 2.1 |
| CNc1csnc1Cc1nnnc(B(O)O)c1[C@@H](COC)[C@H](C)O | 0.0 |

C7H11NO2 (±0.5 kcal/mol)

| isomer | relative enthalpy (kcal/mol) |
| --- | --- |
| C#CCN(C=O)CCCO | 57.8 |
| C#CCCC(=O)OCCN | 51.6 |
| CN(C)COc1ccco1 | 50.8 |
| CC(=O)C/C=C/C=N/CO | 42.1 |
| C=C[C@@H](CC(C)=O)OC=N | 39.8 |
| CC(C)c1nc(CO)co1 | 23.0 |
| COC(=O)[C@@H](C)CCC#N | 12.3 |
| CC(=O)C[C@@H]1CCC(=O)N1 | 0.0 |

C9H8N2S (±0.2 kcal/mol)

| isomer | relative enthalpy (kcal/mol) |
| --- | --- |
| N#CC/N=C\C=C/c1cccs1 | 6.1 |
| N#CC/N=C\C=C\c1cccs1 | 2.5 |
| N#CC/N=C/C=C\c1cccs1 | 1.6 |
| N#CC/N=C/C=C/c1cccs1 | 0.0 |

C15H19NO2 (±0.3 kcal/mol)

| isomer | relative enthalpy (kcal/mol) |
| --- | --- |
| C(#C[C@@]12CCCCO[C@@H]1CNCC2)c1ccco1 | 5.6 |
| C(#C[C@@]12CCCCO[C@H]1CNCC2)c1ccco1 | 0.0 |

C5H11O4P (±0.2 kcal/mol)

| isomer | relative enthalpy (kcal/mol) |
| --- | --- |
| C[C@@H]1CO[C@H](P(=O)(O)O)C1 | 0.3 |
| C[C@@H]1CO[C@@H](P(=O)(O)O)C1 | 0.0 |